# Calculated bond strengths (gas phase, 298.15 K, ±0.4 kcal/mol)

## CC(=N)C=O

bond: radicals formed, bond dissociation enthalpy (kcal/mol)
C-C: [CH3] + N=[C]C=O, 90.3
C-C: C[C]=N + [CH]=O, 81.0
C-H: [CH2]C(=N)C=O + [H], 92.8
N-H: CC(=[N])C=O + [H], 91.6
C-H: CC(=N)[C]=O + [H], 91.5

## CC(=N)CC#N

C-C: [CH3] + N#CC[C]=N, 91.8
C-C: C[C]=N + [CH2]C#N, 80.3
C-C: [CH2]C(C)=N + [C]#N, 111.0
C-H: [CH2]C(=N)CC#N + [H], 92.9
N-H: CC(=[N])CC#N + [H], 92.0
C-H: CC(=N)[CH]C#N + [H], 86.2

## CC(=N)CC(=O)O

C-C: [CH3] + N=[C]CC(=O)O, 92.1
C-C: C[C]=N + [CH2]C(=O)O, 85.2
C-C: [CH2]C(C)=N + O=[C]O, 85.1
C-O: CC(=N)C[C]=O + [OH], 110.8
C-H: [CH2]C(=N)CC(=O)O + [H], 94.0
N-H: CC(=[N])CC(=O)O + [H], 93.0
C-H: CC(=N)[CH]C(=O)O + [H], 88.5
O-H: CC(=N)CC([O])=O + [H], 112.0

## CC(=N)CC(C)=O

C-C: [CH3] + CC(=O)C[C]=N, 89.8
C-C: C[C]=N + [CH2]C(C)=O, 82.4
C-C: [CH2]C(C)=N + C[C]=O, 75.0
C-C: CC(=N)C[C]=O + [CH3], 85.1
C-H: [CH2]C(=N)CC(C)=O + [H], 93.2
N-H: CC(=[N])CC(C)=O + [H], 91.0
C-H: CC(=N)[CH]C(C)=O + [H], 88.5
C-H: [CH2]C(=O)CC(C)=N + [H], 96.2

## CC(=N)CCO

C-C: [CH3] + N=[C]CCO, 89.9
C-C: C[C]=N + [CH2]CO, 91.6
C-C: [CH2]C(C)=N + [CH2]O, 81.5
C-O: [CH2]CC(C)=N + [OH], 97.7
C-H: [CH2]C(=N)CCO + [H], 93.6
N-H: CC(=[N])CCO + [H], 92.1
C-H: CC(=N)[CH]CO + [H], 92.0
C-H: CC(=N)C[CH]O + [H], 94.3
O-H: CC(=N)CC[O] + [H], 108.0

## CC(=N)CN

C-C: [CH3] + N=[C]CN, 89.3
C-C: C[C]=N + [CH2]N, 81.7
C-N: [CH2]C(C)=N + [NH2], 78.0
C-H: [CH2]C(=N)CN + [H], 93.3
N-H: CC(=[N])CN + [H], 91.2
C-H: CC(=N)[CH]N + [H], 82.1
N-H: CC(=N)C[NH] + [H], 100.0